## Geometry (calculated, isolated molecules, Å, at the energy minimum)

33
C11H13FN6OS
C -0.7331 0.9200 -2.5369
N -2.1133 2.8866 -3.7470
H 1.0790 0.0038 -1.9398
O -1.6563 -1.2936 2.4529
C 0.7453 -0.2598 0.5570
H 0.6117 -2.3832 0.5284
H -1.6149 -1.8112 -2.1463
H 0.6342 0.9956 2.2889
H 3.0475 -1.0185 1.7879
H 0.0242 0.3957 -4.4958
H 2.0253 -1.7675 -0.3448
C 0.0104 -0.1412 -1.7545
C 0.3368 -0.0198 2.0308
H -1.4618 1.8354 2.1001
H -1.2768 2.3123 -5.5289
N -0.3039 -0.0555 -0.3564
H 2.4828 -2.6545 2.1463
N -1.5227 1.7358 -1.8444
C -0.5958 1.0590 -3.9120
H -2.8863 0.8689 2.2473
C 1.7463 -0.5068 4.0389
C 1.1439 -1.0668 2.8333
N -2.2124 2.6965 -2.4547
C -1.3113 2.0890 -4.4727
N -1.8918 0.9304 2.1216
F 1.7998 0.6721 0.3089
N 2.2333 -0.0472 4.9820
H -0.8717 0.7627 -0.1692
C 2.1684 -1.6574 1.8489
S -0.3169 -1.7974 -2.4743
C 1.4000 -1.6305 0.5348
H 0.4407 -1.8473 3.1285
C -1.1604 -0.2056 2.2413

Structure: N#C[C@@H]1CC[C@@](F)(N[C@@H](S)c2ccnnn2)[C@H]1C(N)=O

29
C9H12N6O2
C -3.9155 -0.4499 -0.4185
H 2.2659 -0.0618 -1.2425
H 3.7601 -1.3050 2.3521
C 2.9084 -0.8277 1.8728
C -2.3303 1.7108 -1.7859
O -0.1715 -1.3785 0.2384
C -0.4007 0.6202 -1.0043
H 4.1323 0.8080 1.1838
N -2.5313 -0.3312 -0.4184
H -3.3932 1.8395 -1.8989
N 0.3296 1.5572 -1.6221
H -1.9590 -1.0413 0.0255
H -3.7590 -1.9414 0.9995
H 2.2178 1.7874 0.0961
C 1.8917 -0.2288 -0.2318
C 2.6298 -1.3728 0.4711
C 0.3891 -0.4335 -0.2940
C -1.7992 0.6372 -1.0549
O -4.6618 0.2958 -1.0130
H 2.0323 -0.9545 2.5084
C 3.1294 0.6509 1.5997
N 2.0687 0.9495 0.6382
N -0.2307 2.5327 -2.2930
H 3.5682 -1.5625 -0.0483
H 3.0208 1.2747 2.4849
H -5.3364 -1.5646 0.4560
N -1.5559 2.6127 -2.3725
H 2.0467 -2.2896 0.4754
N -4.3464 -1.5336 0.2959

Structure: NC(=O)Nc1cnnnc1C(=O)[C@@H]1CCCN1